Distorted molecules: computed positions (Å), relaxed positions (Å), forces (eV/Å, ±0.009) and work on the way back, half of force times distance (eV); atoms in the order of the SMILES, hydrogens last

## CP(C)CC(=O)O/N=C\C(N)=O

atom,x (Å),y (Å),z (Å),x0 (Å),y0 (Å),z0 (Å),Fx (eV/Å),Fy (eV/Å),Fz (eV/Å),work (eV)
C1,-1.713,0.609,1.071,-1.655,0.630,1.025,2.666,0.094,-1.828,0.120
P2,-1.580,-1.092,1.664,-1.590,-1.085,1.676,-0.826,-0.417,0.950,0.008
C3,-0.655,-0.754,3.177,-0.613,-0.785,3.198,2.667,-3.497,-0.266,0.107
C4,-0.254,-1.836,0.666,-0.277,-1.862,0.592,-1.790,0.449,-4.121,0.167
C5,0.872,-0.901,0.354,0.898,-0.976,0.378,1.308,-2.937,3.765,0.172
O6,1.820,-0.839,1.128,1.817,-0.832,1.131,-0.722,0.426,-0.569,0.002
O7,0.989,-0.198,-0.719,0.936,-0.175,-0.756,-0.544,2.501,-4.322,0.123
N8,-0.090,-0.332,-1.703,-0.118,-0.364,-1.661,-1.333,-2.359,2.258,0.104
C9,-0.088,0.363,-2.732,-0.033,0.408,-2.675,8.623,3.356,4.341,0.436
C10,0.955,1.500,-3.119,0.948,1.476,-3.086,-1.615,-1.523,0.368,0.030
N11,2.000,1.702,-2.339,2.025,1.709,-2.313,2.936,2.917,-0.663,0.038
O12,0.704,2.132,-4.112,0.706,2.077,-4.117,-0.199,0.466,-0.842,-0.011
H13,-2.066,0.632,0.044,-2.067,0.633,0.018,-0.291,0.009,-0.026,0.000
H14,-2.327,1.192,1.680,-2.328,1.197,1.668,-1.132,0.751,1.048,-0.004
H15,-0.695,1.108,1.038,-0.682,1.125,1.022,-0.991,-0.407,0.176,-0.011
H16,-1.237,-0.299,3.878,-1.227,-0.194,3.878,-1.580,1.663,1.822,0.079
H17,-0.394,-1.780,3.676,-0.393,-1.734,3.684,-0.468,1.581,-0.957,0.032
H18,0.327,-0.281,3.035,0.321,-0.259,3.005,-0.454,0.197,-0.042,0.004
H19,-0.816,-2.120,-0.351,-0.745,-2.161,-0.338,1.295,0.486,2.129,0.050
H20,0.098,-2.746,1.099,0.073,-2.739,1.134,0.362,-0.305,0.481,0.003
H21,-0.763,0.382,-3.383,-0.836,0.281,-3.388,-5.964,-0.765,-4.937,0.269
H22,2.661,2.509,-2.627,2.657,2.429,-2.613,-1.756,-2.009,0.588,0.088
H23,2.215,1.250,-1.491,2.182,1.201,-1.463,-0.192,-0.681,0.646,0.029

Sum of the work: 1.838 eV. Energy above the relaxed shape: 1.841 eV

## C=C[C@@H](C#N)N/C=C\NC(C)=O

atom,x (Å),y (Å),z (Å),x0 (Å),y0 (Å),z0 (Å),Fx (eV/Å),Fy (eV/Å),Fz (eV/Å),work (eV)
C1,0.305,-2.297,2.813,0.305,-2.297,2.813,0.002,0.011,-0.015,0.000
C2,0.752,-2.255,1.562,0.752,-2.255,1.562,-0.096,0.068,-0.110,0.000
C3,1.515,-1.080,1.016,1.515,-1.080,1.016,1.155,-0.248,0.292,0.000
C4,2.829,-1.522,0.515,2.829,-1.522,0.515,0.414,-0.232,0.327,0.000
N5,3.866,-1.863,0.135,3.866,-1.863,0.135,-0.024,0.021,-0.043,0.000
N6,0.848,-0.499,-0.102,0.754,-0.476,-0.071,-5.399,0.357,1.062,0.274
C7,1.337,0.600,-0.722,1.337,0.600,-0.722,1.472,0.585,-0.401,0.000
C8,0.719,1.528,-1.465,0.719,1.528,-1.465,-0.120,-0.016,0.032,0.000
N9,-0.667,1.638,-1.712,-0.667,1.638,-1.712,-0.131,-0.028,0.016,0.000
C10,-1.683,1.416,-0.839,-1.683,1.416,-0.839,0.058,0.074,-0.197,0.000
C11,-3.070,1.632,-1.390,-3.070,1.632,-1.390,0.010,0.022,0.034,0.000
O12,-1.507,1.054,0.317,-1.507,1.054,0.317,0.132,-0.178,0.116,0.000
H13,-0.259,-3.144,3.176,-0.259,-3.144,3.176,0.025,0.003,-0.002,0.000
H14,0.489,-1.485,3.503,0.489,-1.485,3.503,-0.004,0.009,0.005,0.000
H15,0.564,-3.060,0.864,0.564,-3.060,0.864,-0.003,-0.010,-0.011,0.000
H16,1.708,-0.374,1.832,1.708,-0.374,1.832,-0.049,0.055,0.041,0.000
H17,-0.189,-0.247,0.242,-0.189,-0.247,0.242,2.428,-0.734,-1.066,0.000
H18,2.416,0.659,-0.669,2.416,0.659,-0.669,0.134,0.294,-0.148,0.000
H19,1.320,2.263,-1.979,1.320,2.263,-1.979,-0.010,-0.026,0.065,0.000
H20,-0.928,1.996,-2.614,-0.928,1.996,-2.614,0.006,-0.008,0.014,0.000
H21,-3.564,0.666,-1.469,-3.564,0.666,-1.469,-0.004,0.003,0.001,0.000
H22,-3.629,2.237,-0.680,-3.629,2.237,-0.680,0.002,-0.015,-0.018,0.000
H23,-3.077,2.114,-2.365,-3.077,2.114,-2.365,0.001,-0.004,0.004,0.000

Sum of the work: 0.274 eV. Energy above the relaxed shape: 0.298 eV

## C[S@@](=O)[C@@H]1CC[C@@H](O)C1

atom,x (Å),y (Å),z (Å),x0 (Å),y0 (Å),z0 (Å),Fx (eV/Å),Fy (eV/Å),Fz (eV/Å),work (eV)
C1,-1.867,2.144,-1.306,-1.892,2.056,-1.150,-10.251,-3.692,12.114,1.235
S2,-1.997,0.340,-0.741,-2.006,0.319,-0.707,-1.614,0.681,-2.631,-0.045
O3,-2.080,-0.461,-2.084,-1.705,-0.452,-1.941,1.158,1.202,2.733,0.418
C4,-0.498,0.273,0.196,-0.519,0.243,0.325,1.038,0.244,4.591,0.282
C5,0.828,0.419,-0.518,0.783,0.427,-0.485,-3.414,-4.282,-2.220,0.023
C6,1.647,-0.824,-0.302,1.581,-0.868,-0.262,0.442,-2.380,1.195,0.062
C7,1.154,-1.348,1.286,1.060,-1.409,1.061,-4.733,0.044,-8.435,1.170
O8,1.593,-0.686,2.300,1.530,-0.636,2.165,4.083,2.908,2.795,-0.245
C9,-0.445,-1.110,0.946,-0.432,-1.152,0.963,4.829,1.232,-4.516,-0.033
H10,-1.076,2.322,-1.614,-0.942,2.241,-1.645,12.916,3.022,-5.629,0.830
H11,-2.703,2.192,-1.821,-2.714,2.258,-1.831,-3.468,0.844,-2.852,0.061
H12,-2.043,2.696,-0.189,-1.993,2.662,-0.250,0.495,-1.158,-3.172,0.129
H13,-0.522,1.030,1.176,-0.639,1.013,1.087,-0.591,-1.247,-2.878,0.173
H14,1.382,1.158,-0.300,1.326,1.294,-0.118,3.476,5.753,2.577,0.528
H15,0.552,0.683,-1.522,0.571,0.570,-1.544,0.275,-0.699,-1.135,0.055
H16,2.770,-0.647,-0.193,2.658,-0.709,-0.252,-1.354,-0.172,-0.724,0.103
H17,1.376,-1.630,-1.132,1.351,-1.586,-1.051,0.871,1.358,2.082,0.103
H18,1.161,-2.375,1.257,1.292,-2.465,1.213,1.110,-2.628,0.658,0.176
H19,2.582,-0.479,2.150,2.485,-0.705,2.193,-2.426,-0.513,0.600,0.189
H20,-0.859,-1.852,0.279,-0.874,-1.893,0.295,0.683,-0.663,-0.546,0.004
H21,-0.972,-1.242,1.738,-0.925,-1.208,1.931,-3.522,0.145,5.391,0.440

Sum of the work: 5.659 eV. Energy above the relaxed shape: 5.444 eV